Calculated reaction thermochemistry (isolated molecules, 298.15 K, from a machine-learned potential, ±0.7 kcal/mol):

| reaction | type | ΔH (kcal/mol) | ΔG (kcal/mol) |
| --- | --- | --- | --- |
| CN=C(C)CCCl + hydrogen ([H][H]) -> CNC(C)CCCl | hydrogenation of the C=N bond | -19.2 | -9.5 |
| CN=C(C)CCCl -> C=CC(C)=NC + hydrogen chloride (Cl) | loss of hydrogen chloride | 13.8 | 3.6 |
| CN(C)C1CC1Cc1ccccc1 + methane (C) -> CC1CC1N(C)C + toluene (Cc1ccccc1) | exchange of groups with methane | 3.8 | 0.7 |
| CN(C)C1CC1Cc1ccccc1 + nitric acid (O[N+](=O)[O-]) -> CN(C)C1CC1Cc1ccc([N+](=O)[O-])cc1 + water (O) | nitration of the aromatic ring with nitric acid | -31.1 | -29.5 |
| Cc1cccc(C(=O)NCS)c1 + chlorine (ClCl) -> O=C(NCS)c1cccc(CCl)c1 + hydrogen chloride (Cl) | chlorination of a saturated carbon | -26.8 | -25.7 |
| Cc1cccc(C(=O)NCS)c1 + water (O) -> Cc1cccc(C(=O)O)c1 + NCS | hydrolysis of the C(=O)-N bond | 4.8 | 3.0 |